## Calculated heats of reaction (gas phase, 298.15 K, from a machine-learned potential, ±2 kJ/mol)

reaction: ΔH (kJ/mol); Gibbs energy of reaction (kJ/mol)
O=C(O)C1C=COC=C1 + O (water) → O=C(O)C1C=COCC1O: -38.1; 12.8
O=C(O)C1C=COC=C1 + Br (hydrogen bromide) → O=C(O)C1C=COC(Br)C1: -68.0; -20.8
O=C(O)C1C=COC=C1 + O (water) → O=C(O)C1C=COC(O)C1: -63.5; -14.1
O=C(O)C1C=COC=C1 + BrBr (bromine) → O=C(O)C1C=COC(Br)C1Br: -108.6; -58.4
O=C(O)C1C=COC=C1 + Br (hydrogen bromide) → O=C(O)C1C=COCC1Br: -57.0; -10.6
O=C(O)C1C=COC=C1 + Cl (hydrogen chloride) → O=C(O)C1C=COCC1Cl: -49.4; -2.3
O=C(O)C1C=COC=C1 + [H][H] (hydrogen) → O=C(O)C1C=COCC1: -114.3; -75.8
O=C(O)C1C=COC=C1 + CN (methylamine) → CNC(=O)C1C=COC=C1 + O (water): -34.3; -32.5
O=CC1C=COC=C1 + Cl (hydrogen chloride) → O=CC1C=COC(Cl)C1: -59.4; -11.6
O=CC1C=COC=C1 + BrBr (bromine) → O=CC1C=COC(Br)C1Br: -106.2; -55.4
O=CC1C=COC=C1 + C (methane) → C=O (formaldehyde) + CC1C=COC=C1: 39.8; 36.5
O=CC1C=COC=C1 + O (water) → OC(O)C1C=COC=C1: -38.3; 11.7
O=CC1C=COC=C1 + Br (hydrogen bromide) → O=CC1C=COCC1Br: -56.2; -7.8
O=CC1C=COC=C1 + Cl (hydrogen chloride) → O=CC1C=COCC1Cl: -44.4; 2.1
O=CC1C=COC=C1 + CO (methanol) → COC(O)C1C=COC=C1: -58.1; -2.6
O=CC1C=COC=C1 + O (water) → O=CC1C=COCC1O: -35.0; 15.7
O=[N+]([O-])C1C=COC=C1 + 3 [H][H] (hydrogen) → NC1C=COC=C1 + 2 O (water): -437.1; -422.4
O=[N+]([O-])C1C=COC=C1 + O (water) → O=[N+]([O-])C1C=COC(O)C1: -56.9; -6.0
O=[N+]([O-])C1C=COC=C1 + Br (hydrogen bromide) → O=[N+]([O-])C1C=COCC1Br: -45.6; 0.7
O=[N+]([O-])C1C=COC=C1 + Cl (hydrogen chloride) → O=[N+]([O-])C1C=COC(Cl)C1: -48.9; -2.4
O=[N+]([O-])C1C=COC=C1 + Br (hydrogen bromide) → O=[N+]([O-])C1C=COC(Br)C1: -55.1; -8.5
O=[N+]([O-])C1C=COC=C1 + Cl (hydrogen chloride) → O=[N+]([O-])C1C=COCC1Cl: -39.1; 8.1
O=[N+]([O-])C1C=COC=C1 + BrBr (bromine) → O=[N+]([O-])C1C=COC(Br)C1Br: -91.7; -41.4
O=[N+]([O-])C1C=COC=C1 + [H][H] (hydrogen) → O=[N+]([O-])C1C=COCC1: -110.4; -71.7
OCC1C=COC=C1 → O=CC1C=COC=C1 + [H][H] (hydrogen): 77.1; 38.6
OCC1C=COC=C1 + Br (hydrogen bromide) → OCC1C=COC(Br)C1: -65.4; -18.4
OCC1C=COC=C1 → C=C1C=COC=C1 + O (water): -7.0; -50.3
OCC1C=COC=C1 + ClCl (chlorine) → OCC1(Cl)C=COC=C1 + Cl (hydrogen chloride): -145.7; -141.6
OCC1C=COC=C1 + Cl (hydrogen chloride) → OCC1C=COCC1Cl: -50.9; -4.4
OCC1C=COC=C1 + BrBr (bromine) → OCC1C=COC(Br)C1Br: -110.1; -60.2
OCC1C=COC=C1 + [H][H] (hydrogen) → OCC1C=COCC1: -106.4; -68.2
OCC1C=COC=C1 + Cl (hydrogen chloride) → OCC1C=COC(Cl)C1: -58.9; -12.1
SC1C=COC=C1 + ClCl (chlorine) → SC1(Cl)C=COC=C1 + Cl (hydrogen chloride): -123.9; -120.8
SC1C=COC=C1 + O (water) → OC1CC(S)C=CO1: -53.6; -4.9
SC1C=COC=C1 + [H][H] (hydrogen) → SC1C=COCC1: -104.1; -66.1
SC1C=COC=C1 + Cl (hydrogen chloride) → SC1C=COCC1Cl: -42.6; 4.1
SC1C=COC=C1 + Br (hydrogen bromide) → SC1C=COCC1Br: -51.3; -4.5
SC1C=COC=C1 + O (water) → OC1COC=CC1S: -31.3; 18.4
SC1C=COC=C1 + Cl (hydrogen chloride) → SC1C=COC(Cl)C1: -52.0; -5.7
SC1C=COC=C1 + BrBr (bromine) → SC1C=COC(Br)C1Br: -99.7; -49.8
[SiH3]C1C=COC=C1 + ClCl (chlorine) → [SiH3]C1(Cl)C=COC=C1 + Cl (hydrogen chloride): -133.6; -130.5
[SiH3]C1C=COC=C1 + Br (hydrogen bromide) → [SiH3]C1C=COCC1Br: -57.9; -11.5
[SiH3]C1C=COC=C1 + Br (hydrogen bromide) → [SiH3]C1C=COC(Br)C1: -67.1; -20.0
[SiH3]C1C=COC=C1 + O (water) → OC1COC=CC1[SiH3]: -35.1; 14.9
[SiH3]C1C=COC=C1 + BrBr (bromine) → [SiH3]C1C=COC(Br)C1Br: -112.0; -61.6
[SiH3]C1C=COC=C1 + [H][H] (hydrogen) → [SiH3]C1C=COCC1: -107.8; -69.4
[SiH3]C1C=COC=C1 + Cl (hydrogen chloride) → [SiH3]C1C=COC(Cl)C1: -60.7; -13.5
[SiH3]C1C=COC=C1 + O (water) → OC1CC([SiH3])C=CO1: -60.9; -11.4
BrC1C=CCCC1 + Cl (hydrogen chloride) → ClC1CCCCC1Br: -63.6; -16.2
BrC1C=CCCC1 + ClCl (chlorine) → ClC1CCC=CC1Br + Cl (hydrogen chloride): -128.2; -125.4
BrC1C=CCCC1 + O (water) → OC1CCCC(Br)C1: -43.7; 4.5
BrC1C=CCCC1 + Cl (hydrogen chloride) → ClC1CCCC(Br)C1: -66.5; -19.9
BrC1C=CCCC1 + Cl (hydrogen chloride) → ClC1C=CCCC1 + Br (hydrogen bromide): 10.4; 10.3
BrC1C=CCCC1 + BrBr (bromine) → BrC1CCCC(Br)C1Br: -117.8; -67.7
BrC1C=CCCC1 + [H][H] (hydrogen) → BrC1CCCCC1 (bromocyclohexane): -120.0; -82.2
BrC1C=CCCC1 + O (water) → OC1CCCCC1Br: -51.2; -2.2
BrC1CC=CCC1 + BrBr (bromine) → BrC1CCC(Br)C(Br)C1: -126.9; -77.1
BrC1CC=CCC1 + Br (hydrogen bromide) → BrC1CCC(Br)CC1: -77.6; -28.1
BrC1CC=CCC1 + Cl (hydrogen chloride) → ClC1CCCC(Br)C1: -66.4; -19.7
BrC1CC=CCC1 + ClCl (chlorine) → ClC1(Br)CC=CCC1 + Cl (hydrogen chloride): -118.3; -114.2
BrC1CC=CCC1 → C1=CCCC=C1 + Br (hydrogen bromide): 68.3; 24.9
BrC1CC=CCC1 + [H][H] (hydrogen) → BrC1CCCCC1 (bromocyclohexane): -120.0; -82.0
BrC1CC=CCC1 + O (water) → OC1CCC(Br)CC1: -45.2; 4.1
BrC1CC=CCC1 + Br (hydrogen bromide) → BrC1CCCC(Br)C1: -74.3; -27.4
C#CC1C=CCCC1 + Cl (hydrogen chloride) → C#CC1CCCCC1Cl: -69.2; -21.7
C#CC1C=CCCC1 + Cl (hydrogen chloride) → C#CC1CCCC(Cl)C1: -72.4; -25.7
C#CC1C=CCCC1 + O (water) → C#CC1CCCCC1O: -54.9; -5.8
C#CC1C=CCCC1 + O (water) → C#CC1CCCC(O)C1: -48.3; -0.2
C#CC1C=CCCC1 + [H][H] (hydrogen) → C=CC1C=CCCC1: -170.6; -133.8
C#CC1C=CCCC1 + Br (hydrogen bromide) → C#CC1CCCCC1Br: -76.8; -29.2
C#CC1C=CCCC1 + ClCl (chlorine) → C#CC1C=CCC(Cl)C1 + Cl (hydrogen chloride): -131.8; -129.5
C#CC1C=CCCC1 + C (methane) → C#C (acetylene) + CC1C=CCCC1: 24.9; 25.5
C#CC1C=CCCC1CC(C)=O + C#N (hydrogen cyanide) → C#CC1C=CCCC1CC(C)(O)C#N: -35.7; 13.3
C#CC1C=CCCC1CC(C)=O + CN (methylamine) → C#CC1C=CCCC1CC(C)=NC + O (water): 1.7; 5.2
C#CC1C=CCCC1CC(C)=O + BrBr (bromine) → C#CC1C(CC(C)=O)CCC(Br)C1Br: -125.9; -76.3
C#CC1C=CCCC1CC(C)=O + O (water) → C#CC1C(O)CCCC1CC(C)=O: -48.2; 0.4
C#CC1C=CCCC1CC(C)=O + [H][H] (hydrogen) → C=CC1C=CCCC1CC(C)=O: -169.7; -134.3
C#CC1C=CCCC1CC(C)=O + C (methane) → C#CC1C=CCCC1CC + CC=O (acetaldehyde): 44.7; 36.4
C#CC1C=CCCC1CC(C)=O + NO (hydroxylamine) → C#CC1C=CCCC1CC(C)=NO + O (water): -44.2; -38.3
C#CC1C=CCCC1CC(C)=O + CO (methanol) → C#CC1C=CCCC1CC(C)(O)OC: -27.3; 30.0
C#CC1C=CCCC1S(C)=O + Br (hydrogen bromide) → C#CC1CC(Br)CCC1S(C)=O: -77.7; -30.2
C#CC1C=CCCC1S(C)=O + Cl (hydrogen chloride) → C#CC1C(Cl)CCCC1S(C)=O: -64.0; -17.5
C#CC1C=CCCC1S(C)=O + C (methane) → C#C (acetylene) + CC1C=CCCC1S(C)=O: 22.9; 23.1
C#CC1C=CCCC1S(C)=O + ClCl (chlorine) → C#CC1(Cl)C=CCCC1S(C)=O + Cl (hydrogen chloride): -110.5; -106.1
C#CC1C=CCCC1S(C)=O + BrBr (bromine) → C#CC1C(Br)C(Br)CCC1S(C)=O: -123.1; -72.1
C#CC1C=CCCC1S(C)=O + ClCl (chlorine) → C#CC1C=CC(Cl)CC1S(C)=O + Cl (hydrogen chloride): -129.5; -127.4
C#CC1C=CCCC1S(C)=O + Br (hydrogen bromide) → C#CC1C(Br)CCCC1S(C)=O: -69.6; -22.6
C#CC1C=CCCC1S(C)=O + Cl (hydrogen chloride) → C#CC1CC(Cl)CCC1S(C)=O: -69.4; -23.9
C#CC1CC=CCC1 + ClCl (chlorine) → C#CC1CCC=CC1Cl + Cl (hydrogen chloride): -126.3; -123.5
C#CC1CC=CCC1 + Br (hydrogen bromide) → C#CC1CCCC(Br)C1: -75.4; -28.7
C#CC1CC=CCC1 + [H][H] (hydrogen) → C=CC1CC=CCC1: -167.9; -131.2
C#CC1CC=CCC1 + [H][H] (hydrogen) → C#CC1CCCCC1 (ethynylcyclohexane): -118.6; -80.6
C#CC1CC=CCC1 + C (methane) → C#C (acetylene) + CC1CC=CCC1: 27.7; 28.3
C#CC1CC=CCC1 + Cl (hydrogen chloride) → C#CC1CCC(Cl)CC1: -68.6; -21.2
C#CC1CC=CCC1 + Br (hydrogen bromide) → C#CC1CCC(Br)CC1: -76.6; -29.1
C#CC1CC=CCC1 + O (water) → C#CC1CCC(O)CC1: -44.3; 3.7